Computed vibrations (gas phase, harmonic)

**C/N=C(/Cc1ccc(OC)cc1)[C@@H]1CO1, C12H15NO2**

Harmonic vibrations (cm^-1): 34, 42, 54, 85, 94, 108, 153, 194, 229, 248, 272, 276, 292, 355, 362, 423, 438, 474, 523, 539, 582, 641, 646, 721, 760, 789, 827, 842, 859, 878, 904, 933, 951, 984, 1017, 1032, 1049, 1083, 1095, 1104, 1126, 1138, 1168, 1180, 1183, 1196, 1202, 1214, 1226, 1274, 1285, 1301, 1329, 1336, 1365, 1410, 1434, 1454, 1473, 1480, 1492, 1506, 1518, 1522, 1525, 1553, 1629, 1663, 1708, 3014, 3020, 3064, 3080, 3087, 3114, 3122, 3129, 3142, 3156, 3176, 3184, 3203, 3215, 3218
Zero-point energy: 656.2 kJ/mol
Entropy at 298.15 K (vibrations below 60 cm^-1 counted as 60): 507.8 J/(mol K)
Rotational constants (GHz): 1.248, 0.323, 0.296

**C/N=C(/Cc1ccc(OC)cc1)OC, C11H15NO2**

Harmonic vibrations (cm^-1): 24, 51, 59, 85, 93, 126, 156, 198, 211, 235, 256, 277, 302, 332, 374, 424, 441, 463, 520, 534, 611, 652, 696, 717, 780, 810, 831, 840, 857, 930, 963, 978, 1032, 1064, 1082, 1095, 1108, 1128, 1168, 1181, 1183, 1196, 1198, 1213, 1219, 1230, 1286, 1298, 1321, 1336, 1367, 1440, 1456, 1478, 1480, 1486, 1494, 1506, 1509, 1513, 1517, 1518, 1555, 1629, 1664, 1734, 3022, 3024, 3039, 3060, 3085, 3090, 3114, 3119, 3133, 3156, 3158, 3168, 3180, 3205, 3219
Zero-point energy: 641.7 kJ/mol
Entropy at 298.15 K (vibrations below 60 cm^-1 counted as 60): 503.9 J/(mol K)
Rotational constants (GHz): 1.443, 0.334, 0.307

**C/N=C(/Cc1ccc(OC)cc1)[S@@](C)=O, C11H15NO2S**

Harmonic vibrations (cm^-1): 36, 41, 51, 93, 98, 132, 151, 181, 191, 203, 237, 247, 265, 275, 328, 350, 361, 406, 424, 437, 465, 518, 529, 574, 644, 672, 682, 735, 770, 829, 841, 856, 894, 951, 954, 975, 981, 1029, 1035, 1079, 1083, 1111, 1119, 1129, 1181, 1183, 1197, 1213, 1220, 1238, 1286, 1318, 1327, 1337, 1361, 1436, 1451, 1455, 1467, 1472, 1480, 1491, 1506, 1516, 1518, 1553, 1629, 1662, 1706, 3021, 3022, 3046, 3069, 3090, 3095, 3127, 3129, 3151, 3159, 3162, 3174, 3193, 3204, 3220
Zero-point energy: 640.2 kJ/mol
Entropy at 298.15 K (vibrations below 60 cm^-1 counted as 60): 529.3 J/(mol K)
Rotational constants (GHz): 1.047, 0.297, 0.273

**C/N=C(\Cc1ccccc1)C(C)(C)C, C13H19N**

Harmonic vibrations (cm^-1): 21, 28, 52, 75, 126, 183, 201, 214, 234, 267, 286, 287, 315, 338, 377, 387, 413, 415, 469, 484, 531, 552, 626, 670, 708, 733, 777, 831, 860, 862, 909, 947, 949, 958, 964, 990, 1006, 1019, 1026, 1044, 1052, 1060, 1103, 1116, 1132, 1166, 1173, 1204, 1212, 1230, 1242, 1267, 1292, 1327, 1346, 1374, 1398, 1403, 1429, 1438, 1479, 1482, 1487, 1487, 1490, 1494, 1506, 1512, 1523, 1530, 1534, 1632, 1652, 1708, 3021, 3028, 3032, 3038, 3052, 3092, 3097, 3104, 3107, 3110, 3111, 3113, 3115, 3137, 3167, 3180, 3189, 3196, 3208
Zero-point energy: 763.9 kJ/mol
Entropy at 298.15 K (vibrations below 60 cm^-1 counted as 60): 500.6 J/(mol K)
Rotational constants (GHz): 1.149, 0.445, 0.399

**C/N=C(\Cc1ccccc1)C[C@@H]1CO1, C12H15NO**

Harmonic vibrations (cm^-1): 23, 32, 47, 72, 79, 99, 145, 230, 238, 288, 338, 354, 376, 410, 444, 485, 509, 599, 628, 669, 711, 749, 784, 812, 841, 860, 875, 917, 928, 948, 972, 988, 1005, 1019, 1046, 1051, 1087, 1098, 1104, 1116, 1156, 1162, 1171, 1177, 1192, 1201, 1227, 1245, 1282, 1292, 1318, 1331, 1342, 1368, 1433, 1448, 1466, 1478, 1488, 1498, 1523, 1532, 1533, 1632, 1652, 1715, 3019, 3052, 3064, 3086, 3112, 3114, 3120, 3130, 3137, 3166, 3178, 3187, 3195, 3207, 3208
Zero-point energy: 644.8 kJ/mol
Entropy at 298.15 K (vibrations below 60 cm^-1 counted as 60): 490.6 J/(mol K)
Rotational constants (GHz): 0.851, 0.546, 0.371

**C/N=C(/Cc1ccccc1)C[S@@](C)=O, C11H15NOS**

Harmonic vibrations (cm^-1): 28, 36, 48, 70, 101, 116, 156, 212, 240, 244, 264, 294, 321, 366, 391, 412, 427, 472, 516, 573, 628, 631, 688, 709, 718, 760, 811, 836, 868, 872, 938, 945, 956, 986, 995, 1008, 1018, 1041, 1051, 1092, 1106, 1121, 1137, 1161, 1172, 1200, 1215, 1232, 1239, 1283, 1325, 1336, 1345, 1369, 1434, 1451, 1462, 1472, 1477, 1490, 1494, 1514, 1532, 1632, 1652, 1708, 3018, 3041, 3057, 3071, 3090, 3111, 3122, 3134, 3146, 3159, 3170, 3173, 3185, 3194, 3206
Zero-point energy: 629.7 kJ/mol
Entropy at 298.15 K (vibrations below 60 cm^-1 counted as 60): 505.7 J/(mol K)
Rotational constants (GHz): 1.013, 0.400, 0.315